Calculated positions (Å) and forces (eV/Å, ±0.009), a distorted molecule. Atoms in the order of the SMILES, hydrogens last

**C/N=C(\CB(O)O)C(=O)O**

Energy above the relaxed shape: 0.649 eV

atom x y z Fx Fy Fz
C1 -0.345 2.105 -1.029 0.785 0.226 -0.906
N2 0.750 1.462 -0.351 0.634 1.054 -0.630
C3 0.553 0.462 0.377 -3.170 -0.508 0.476
C4 -0.761 -0.187 0.667 -0.305 -1.390 -1.527
B5 -0.986 -1.586 -0.161 2.671 -1.469 1.810
O6 -1.919 -1.717 -1.088 -0.946 1.894 -0.079
O7 -0.165 -2.724 0.138 -1.699 1.969 -0.846
C8 1.693 -0.142 1.018 3.307 -0.706 0.040
O9 1.708 -1.210 1.604 -0.158 1.174 -0.375
O10 2.828 0.560 0.754 0.591 -3.878 2.734
H11 -0.914 1.433 -1.644 -0.109 -0.555 -0.420
H12 0.068 2.894 -1.658 -0.173 -0.105 0.085
H13 -1.048 2.528 -0.364 -0.638 0.577 1.026
H14 -1.622 0.400 0.449 -0.373 0.902 -0.352
H15 -0.856 -0.456 1.687 0.284 -0.306 1.117
H16 -1.991 -2.581 -1.421 -0.041 -1.711 -0.686
H17 0.508 -2.429 0.751 0.405 -0.092 0.439
H18 2.578 1.316 0.314 -1.063 2.925 -1.908